## Tautomeric equilibria (calculated, gas phase, 298.15 K, ±3 kJ/mol)

| tautomer A | tautomer B | ΔH (A to B) (kJ/mol) | ΔG (A to B) (kJ/mol) |
| --- | --- | --- | --- |
| CSCNC(=O)c1cccc(-c2ccccc2)c1 | CSCN=C(O)c1cccc(-c2ccccc2)c1 | 49 | 49 |
| CSCNC(=O)c1cccc(C(=O)O)c1 | CSCN=C(O)c1cccc(C(=O)O)c1 | 48 | 49 |
| CSCNC(=O)c1cccc(C(C)=O)c1 | C=C(O)c1cccc(C(=O)NCSC)c1 | 51 | 52 |
| CSCNC(=O)c1cccc(C(C)=O)c1 | CSCN=C(O)c1cccc(C(C)=O)c1 | 48 | 48 |
| CSCNC(=O)c1cccc(C(C)=O)c1 | C=C(O)c1cccc(C(O)=NCSC)c1 | 100 | 102 |
| CSCNC(=O)c1cccc(C(C)C)c1 | CSCN=C(O)c1cccc(C(C)C)c1 | 49 | 49 |